Calculated positions (Å) and forces (eV/Å, ±0.009), one bond to hydrogen stretched or pressed. Atoms in the order of the SMILES, hydrogens last

molecule	bond	relaxed length (Å)	length (Å)	force on H, away from its neighbour (eV/Å)	energy above the relaxed shape (eV)
C[S@](=O)c1cccc(CBr)c1	C1–H12	1.088	1.197	-2.681	0.163
CCC(=O)CCC(=O)CC(C)=O	C6–H21	1.093	0.961	6.258	0.358
CP(C)[C@H]1COC(=O)[C@@H]1C(N)=O	N11–H23	1.008	0.927	4.757	0.178
COC(=O)/C=C/C=C/C=C\CF	C8–H19	1.084	0.996	3.901	0.156
Fc1ccc([C@H]2CC[C@H]2C(F)(F)F)cc1	C9–H23	1.088	1.001	3.734	0.149
O=C1C=CC=C[C@H]1Oc1ccccc1	C6–H18	1.082	0.952	6.650	0.379
C#CC[C@H](O)[C@@H](O)CO	C4–H13	1.097	0.965	6.059	0.347

C[S@](=O)c1cccc(CBr)c1

atom	x (Å)	y (Å)	z (Å)	Fx (eV/Å)	Fy (eV/Å)	Fz (eV/Å)
C1	-1.732	-1.510	-2.125	-0.593	2.390	0.179
S2	-1.471	-2.109	-0.449	-0.047	0.120	-0.018
O3	-2.658	-1.686	0.328	0.023	-0.033	0.007
C4	-0.150	-0.964	-0.053	-0.002	-0.005	0.010
C5	1.153	-1.220	-0.467	-0.017	0.019	0.015
C6	2.155	-0.318	-0.131	0.033	0.002	0.000
C7	1.852	0.814	0.618	0.021	-0.013	-0.011
C8	0.547	1.056	1.043	-0.035	-0.031	-0.014
C9	0.223	2.270	1.843	0.009	0.017	0.029
Br10	-0.173	3.790	0.672	0.003	0.004	-0.001
C11	-0.461	0.153	0.706	0.040	-0.009	-0.019
H12	-2.027	-0.352	-2.063	0.654	-2.596	-0.154
H13	-2.550	-2.093	-2.542	-0.048	0.065	-0.008
H14	-0.825	-1.653	-2.709	0.013	0.076	-0.008
H15	1.383	-2.113	-1.033	0.003	-0.016	-0.011
H16	3.173	-0.503	-0.443	-0.020	0.008	0.006
H17	2.636	1.513	0.880	-0.005	0.001	-0.002
H18	1.054	2.595	2.460	-0.008	-0.002	-0.015
H19	-0.666	2.137	2.448	-0.002	-0.001	0.002
H20	-1.485	0.298	1.026	-0.022	0.004	0.011

CCC(=O)CCC(=O)CC(C)=O

atom	x (Å)	y (Å)	z (Å)	Fx (eV/Å)	Fy (eV/Å)	Fz (eV/Å)
C1	-1.452	2.030	-2.718	-0.027	-0.001	-0.022
C2	-0.837	0.646	-2.791	0.007	-0.007	-0.012
C3	-0.716	-0.027	-1.447	0.019	-0.020	-0.036
O4	-1.102	0.497	-0.422	-0.006	0.014	0.006
C5	-0.073	-1.398	-1.425	-0.048	0.105	0.013
C6	-0.051	-1.970	-0.020	-2.431	5.406	0.045
C7	0.795	-1.106	0.894	-0.089	0.106	0.016
O8	1.835	-0.622	0.508	0.020	-0.009	0.001
C9	0.274	-0.918	2.302	0.013	-0.012	0.034
C10	1.196	-0.103	3.185	0.025	-0.021	0.026
C11	1.313	1.361	2.871	0.016	-0.014	0.014
O12	1.796	-0.628	4.097	-0.025	0.023	-0.037
H13	-1.513	2.473	-3.711	-0.003	-0.003	0.008
H14	-0.858	2.683	-2.084	0.009	0.003	0.011
H15	-2.454	1.986	-2.296	0.011	0.005	-0.002
H16	-1.420	-0.016	-3.439	0.007	0.012	0.012
H17	0.164	0.675	-3.230	-0.009	0.004	0.003
H18	-0.607	-2.051	-2.118	0.004	-0.009	0.005
H19	0.945	-1.296	-1.807	-0.009	-0.007	0.004
H20	-1.059	-2.060	0.380	-0.044	0.103	0.002
H21	0.343	-2.847	-0.026	2.566	-5.707	-0.068
H22	-0.701	-0.432	2.207	0.009	-0.003	-0.004
H23	0.121	-1.900	2.755	0.001	0.018	-0.011
H24	1.945	1.847	3.607	0.001	-0.003	-0.002
H25	0.325	1.821	2.859	-0.017	0.010	0.001
H26	1.739	1.473	1.875	0.000	0.005	-0.006

CP(C)[C@H]1COC(=O)[C@@H]1C(N)=O

atom	x (Å)	y (Å)	z (Å)	Fx (eV/Å)	Fy (eV/Å)	Fz (eV/Å)
C1	-2.000	-1.102	-1.032	0.028	0.026	0.002
P2	-0.906	-1.504	0.380	-0.022	0.007	0.006
C3	-2.093	-1.234	1.758	0.032	0.012	-0.006
C4	0.058	0.066	0.549	0.026	-0.014	-0.026
C5	0.843	0.072	1.865	0.020	0.027	-0.007
O6	2.101	0.724	1.602	-0.031	-0.011	0.031
C7	2.349	0.776	0.287	0.068	0.012	-0.033
O8	3.381	1.194	-0.163	-0.064	-0.010	0.003
C9	1.157	0.235	-0.494	-0.007	-0.009	0.005
C10	0.768	1.132	-1.672	-0.116	-0.017	0.002
N11	1.795	1.450	-2.493	-4.316	0.299	-1.646
O12	-0.385	1.466	-1.860	0.036	-0.012	0.000
H13	-2.489	-0.136	-0.913	0.002	-0.007	0.002
H14	-2.750	-1.888	-1.111	-0.015	-0.016	-0.005
H15	-1.426	-1.082	-1.956	-0.012	-0.003	0.004
H16	-2.854	-2.012	1.727	-0.015	-0.015	0.000
H17	-1.583	-1.308	2.718	0.000	-0.005	0.000
H18	-2.581	-0.261	1.686	-0.003	0.001	-0.004
H19	-0.609	0.928	0.494	-0.011	0.011	0.000
H20	0.350	0.629	2.655	-0.005	0.000	0.006
H21	1.067	-0.937	2.216	0.002	-0.010	0.002
H22	1.478	-0.726	-0.911	-0.005	0.016	0.008
H23	2.655	1.402	-2.151	4.446	-0.277	1.672
H24	1.598	2.124	-3.211	-0.035	-0.009	-0.016

COC(=O)/C=C/C=C/C=C\CF

atom	x (Å)	y (Å)	z (Å)	Fx (eV/Å)	Fy (eV/Å)	Fz (eV/Å)
C1	-0.528	2.790	4.669	-0.027	-0.023	-0.014
O2	0.186	1.877	3.831	-0.002	0.009	-0.008
C3	-0.396	1.645	2.641	-0.029	0.018	0.006
O4	-1.436	2.154	2.298	0.035	-0.018	0.013
C5	0.406	0.702	1.841	-0.037	-0.003	-0.045
C6	-0.012	0.325	0.622	-0.012	0.022	0.032
C7	0.710	-0.587	-0.230	0.088	-0.046	0.000
C8	0.267	-0.953	-1.450	3.229	-1.408	1.207
C9	0.995	-1.868	-2.303	0.080	-0.031	0.046
C10	0.646	-2.257	-3.541	0.014	-0.013	0.007
C11	-0.556	-1.810	-4.296	-0.001	-0.003	0.009
F12	-1.204	-2.923	-4.823	-0.001	0.008	0.005
H13	-1.523	2.406	4.885	0.016	0.006	-0.006
H14	-0.620	3.757	4.182	0.003	0.000	0.001
H15	0.057	2.870	5.577	0.008	0.010	0.018
H16	1.326	0.336	2.273	0.023	-0.009	0.004
H17	-0.949	0.734	0.258	0.005	-0.003	0.001
H18	1.651	-0.982	0.137	0.006	-0.001	0.022
H19	-0.597	-0.576	-1.772	-3.380	1.468	-1.280
H20	1.915	-2.265	-1.889	-0.004	-0.001	-0.016
H21	1.287	-2.950	-4.071	-0.008	0.007	-0.006
H22	-1.272	-1.278	-3.674	-0.006	0.012	0.009
H23	-0.278	-1.177	-5.139	0.001	-0.003	-0.002

Fc1ccc([C@H]2CC[C@H]2C(F)(F)F)cc1

atom	x (Å)	y (Å)	z (Å)	Fx (eV/Å)	Fy (eV/Å)	Fz (eV/Å)
F1	-1.544	3.125	-3.213	-0.005	0.008	0.001
C2	-0.963	2.224	-2.403	-0.005	-0.036	-0.005
C3	-0.405	2.652	-1.215	0.002	0.018	-0.006
C4	0.197	1.711	-0.384	-0.001	-0.015	0.000
C5	0.244	0.365	-0.737	0.009	0.013	0.010
C6	0.896	-0.672	0.130	0.019	0.027	0.022
C7	1.654	-0.304	1.425	0.010	-0.019	-0.025
C8	1.133	-1.613	2.059	-0.003	0.050	0.020
C9	0.051	-1.692	0.958	0.459	3.177	1.528
C10	-1.291	-1.208	1.425	0.021	0.108	0.079
F11	-1.807	-2.050	2.336	0.012	0.004	-0.024
F12	-2.174	-1.131	0.423	0.014	-0.011	-0.002
F13	-1.240	0.002	2.003	-0.022	-0.016	-0.012
C14	-0.330	-0.025	-1.950	-0.009	0.014	-0.032
C15	-0.941	0.895	-2.790	0.032	0.010	0.047
H16	-0.441	3.699	-0.952	-0.003	-0.005	0.001
H17	0.633	2.042	0.547	0.000	0.002	0.000
H18	1.558	-1.275	-0.496	-0.012	-0.005	0.006
H19	2.730	-0.177	1.340	0.015	0.012	0.006
H20	1.226	0.563	1.920	-0.004	0.000	0.006
H21	1.842	-2.432	1.963	-0.008	0.001	-0.001
H22	0.778	-1.565	3.085	0.012	-0.003	-0.002
H23	-0.104	-2.585	0.533	-0.519	-3.335	-1.598
H24	-0.301	-1.067	-2.241	-0.001	0.008	0.002
H25	-1.386	0.601	-3.728	-0.014	-0.007	-0.021

O=C1C=CC=C[C@H]1Oc1ccccc1

atom	x (Å)	y (Å)	z (Å)	Fx (eV/Å)	Fy (eV/Å)	Fz (eV/Å)
O1	-1.292	-1.910	1.247	0.025	0.003	-0.014
C2	-0.097	-1.751	1.126	-0.042	0.013	0.039
C3	0.804	-2.809	0.648	0.019	0.029	0.002
C4	2.073	-2.527	0.290	0.033	-0.019	-0.019
C5	2.627	-1.184	0.371	-0.131	-0.048	0.039
C6	1.908	-0.178	0.891	-2.212	-6.064	-0.294
C7	0.579	-0.434	1.533	-0.030	-0.148	-0.009
O8	-0.291	0.669	1.515	0.018	0.015	-0.021
C9	-0.800	1.064	0.307	-0.003	-0.014	0.002
C10	-0.481	0.482	-0.915	0.016	-0.007	-0.005
C11	-1.056	0.988	-2.080	-0.003	-0.001	0.007
C12	-1.939	2.056	-2.034	-0.012	0.018	0.006
C13	-2.254	2.627	-0.802	0.016	-0.031	-0.020
C14	-1.690	2.135	0.363	-0.010	0.027	0.017
H15	0.372	-3.790	0.512	-0.007	-0.009	0.001
H16	2.697	-3.312	-0.116	0.003	-0.008	-0.005
H17	3.618	-1.006	-0.021	0.014	0.011	-0.006
H18	2.240	0.713	0.933	2.327	6.223	0.284
H19	0.789	-0.589	2.601	-0.010	-0.001	-0.004
H20	0.201	-0.353	-0.983	-0.011	0.010	0.006
H21	-0.805	0.533	-3.028	-0.001	-0.004	-0.003
H22	-2.380	2.440	-2.942	0.000	-0.002	-0.005
H23	-2.945	3.456	-0.749	-0.002	0.007	0.003
H24	-1.926	2.561	1.328	0.004	-0.001	-0.001

C#CC[C@H](O)[C@@H](O)CO

atom	x (Å)	y (Å)	z (Å)	Fx (eV/Å)	Fy (eV/Å)	Fz (eV/Å)
C1	0.835	-0.126	-3.603	0.005	0.016	-0.046
C2	0.737	-0.600	-2.498	-0.020	-0.016	0.064
C3	0.583	-1.070	-1.124	0.110	-0.030	0.058
C4	-0.273	-0.096	-0.319	5.274	-0.266	2.260
O5	0.284	1.213	-0.357	0.105	0.152	0.006
C6	-0.387	-0.525	1.141	0.111	-0.018	-0.004
O7	0.870	-0.825	1.704	0.026	0.023	0.062
C8	-1.095	0.529	1.987	0.015	0.035	-0.024
O9	-0.218	1.597	2.299	-0.019	-0.014	-0.011
H10	0.934	0.254	-4.589	0.003	0.002	-0.005
H11	0.118	-2.057	-1.115	-0.004	0.002	-0.009
H12	1.555	-1.156	-0.641	-0.002	-0.014	-0.021
H13	-1.164	-0.075	-0.690	-5.581	0.177	-2.353
H14	0.482	1.425	-1.274	-0.004	0.001	0.014
H15	-0.978	-1.445	1.155	0.000	0.004	0.004
H16	1.176	-0.005	2.110	-0.014	-0.039	-0.022
H17	-1.992	0.884	1.472	0.004	-0.006	0.014
H18	-1.388	0.091	2.938	-0.011	-0.005	0.013
H19	0.041	1.987	1.456	0.001	-0.006	0.004